**Bond lengths and angles (computed, isolated molecules, atoms numbered as in the SMILES, hydrogens last)**

**C/C=C\[C@@]1(Br)COc2onnc2C[C@@H]1S(N)(=O)=O**

bond: length (Å)
C1-C2: 1.496
C2=C3: 1.337
C3-C4: 1.505
C4-Br5: 1.991
C4-C6: 1.537
C6-O7: 1.438
O7-C8: 1.329
C8:O9: 1.316
O9:N10: 1.468
N10:N11: 1.252
N11:C12: 1.371
C12-C13: 1.492
C13-C14: 1.532
C14-S15: 1.804
S15-N16: 1.636
S15=O17: 1.428
S15=O18: 1.426
C14-C4: 1.544
C12:C8: 1.361
C1-H19: 1.085
C1-H20: 1.092
C1-H21: 1.090
C2-H22: 1.084
C3-H23: 1.081
C6-H24: 1.089
C6-H25: 1.083
C13-H26: 1.089
C13-H27: 1.091
C14-H28: 1.095
N16-H29: 1.010
N16-H30: 1.009

angle: value (degrees)
C1-C2-C3: 129.9
C2-C3-C4: 128.5
C3-C4-Br5: 111.1
C3-C4-C6: 112.2
C3-C4-C14: 110.6
Br5-C4-C6: 101.3
Br5-C4-C14: 109.8
C6-C4-C14: 111.4
C4-C6-O7: 112.9
C6-O7-C8: 112.0
O7-C8-O9: 118.2
O7-C8-C12: 130.8
O9-C8-C12: 111.0
C8-O9-N10: 104.4

**NCNS(=O)(=O)c1cccc(F)c1**

bond: length (Å)
N1-C2: 1.440
C2-N3: 1.469
N3-S4: 1.625
S4=O5: 1.425
S4=O6: 1.425
S4-C7: 1.771
C7:C8: 1.391
C8:C9: 1.389
C9:C10: 1.391
C10:C11: 1.384
C11-F12: 1.339
C11:C13: 1.384
C13:C7: 1.391
N1-H14: 1.010
N1-H15: 1.010
C2-H16: 1.087
C2-H17: 1.087
N3-H18: 1.010
C8-H19: 1.080
C9-H20: 1.080
C10-H21: 1.080
C13-H22: 1.080

angle: value (degrees)
N1-C2-N3: 117.7
C2-N3-S4: 121.6
N3-S4-O5: 107.0
N3-S4-O6: 105.8
N3-S4-C7: 106.7
O5-S4-O6: 122.8
O5-S4-C7: 106.4
O6-S4-C7: 107.3
S4-C7-C8: 119.5
S4-C7-C13: 118.9
C8-C7-C13: 121.6
C7-C8-C9: 119.1
C8-C9-C10: 120.5
C9-C10-C11: 118.7